## Computed conformers (isolated molecules, atoms numbered as in the SMILES, hydrogens last, ±0.4 kJ/mol)

### C#CC/C(O)=C\CCO

| conformer | shape | relative energy (kJ/mol) |
| --- | --- | --- |
| 1 | C2-C3-C4-O5 43°; C3-C4-O5-H13 -25°; C4-C6-C7-C8 98°; C6-C7-C8-O9 -63°; C7-C8-O9-H19 60° | 0.00 |
| 2 | C2-C3-C4-O5 44°; C3-C4-O5-H13 -26°; C4-C6-C7-C8 -100°; C6-C7-C8-O9 62°; C7-C8-O9-H19 -59° | 1.21 |
| 3 | C2-C3-C4-O5 71°; C3-C4-O5-H13 -177°; C4-C6-C7-C8 96°; C6-C7-C8-O9 -69°; C7-C8-O9-H19 57° | 2.10 |
| 4 | C2-C3-C4-O5 -82°; C3-C4-O5-H13 174°; C4-C6-C7-C8 102°; C6-C7-C8-O9 -61°; C7-C8-O9-H19 58° | 3.75 |
| 5 | C2-C3-C4-O5 98°; C3-C4-O5-H13 -174°; C4-C6-C7-C8 113°; C6-C7-C8-O9 -54°; C7-C8-O9-H19 -31° | 6.48 |

### NNc1cc(NCC=O)[nH]c1/C=C\c1ccc(OC(F)(F)F)cn1

| conformer | shape | relative energy (kJ/mol) |
| --- | --- | --- |
| 1 | H25-N1-N2-C3 153°; N1-N2-C3-C4 -24°; C4-C5-N6-C7 171°; C5-N6-C7-C8 82°; N6-C7-C8-O9 -165°; hydrogen bond N10-H···N24 1.82 Å | 0.00 |
| 2 | H25-N1-N2-C3 83°; N1-N2-C3-C4 -145°; C4-C5-N6-C7 -162°; C5-N6-C7-C8 157°; N6-C7-C8-O9 -7°; hydrogen bond N10-H···N24 1.79 Å | 1.92 |
| 3 | H25-N1-N2-C3 84°; N1-N2-C3-C4 -143°; C4-C5-N6-C7 9°; C5-N6-C7-C8 -73°; N6-C7-C8-O9 156°; hydrogen bond N10-H···N24 1.81 Å | 2.65 |
| 4 | H25-N1-N2-C3 -28°; N1-N2-C3-C4 93°; C4-C5-N6-C7 12°; C5-N6-C7-C8 61°; N6-C7-C8-O9 -161°; hydrogen bond N10-H···N24 1.85 Å | 3.80 |
| 5 | H25-N1-N2-C3 83°; N1-N2-C3-C4 -142°; C4-C5-N6-C7 -5°; C5-N6-C7-C8 73°; N6-C7-C8-O9 -157°; hydrogen bond N10-H···N24 1.82 Å | 5.82 |

### C=C[C@@]1(C#COC)C[C@]1(OCC)S[C@@H]1CCOC1

| conformer | shape | relative energy (kJ/mol) |
| --- | --- | --- |
| 1 | C1-C2-C3-C4 -2°; C8-C9-O10-C11 149°; C9-O10-C11-C12 178°; C8-C9-S13-C14 75°; C9-S13-C14-C15 -175° | 0.00 |
| 2 | C1-C2-C3-C4 -1°; C8-C9-O10-C11 150°; C9-O10-C11-C12 -172°; C8-C9-S13-C14 89°; C9-S13-C14-C15 -70° | 0.53 |
| 3 | C1-C2-C3-C4 0°; C8-C9-O10-C11 154°; C9-O10-C11-C12 -172°; C8-C9-S13-C14 -125°; C9-S13-C14-C15 -111° | 1.36 |
| 4 | C1-C2-C3-C4 -119°; C8-C9-O10-C11 -75°; C9-O10-C11-C12 -178°; C8-C9-S13-C14 -145°; C9-S13-C14-C15 -79° | 9.95 |
| 5 | C1-C2-C3-C4 -120°; C8-C9-O10-C11 -73°; C9-O10-C11-C12 179°; C8-C9-S13-C14 -156°; C9-S13-C14-C15 36° | 13.79 |